# Proton affinities of NCc1ccccc1C(F)(F)F (calculated, isolated molecules, 298.15 K, machine-learned potential, ±0.02 eV)

ion formed: atom | proton affinity (eV)
[NH3+]Cc1ccccc1C(F)(F)F: N | 9.553